## Calculated isomers (gas phase, 298.15 K)

### C4F3N3O2 (±0.5 kcal/mol)

isomer                 enthalpy above the lowest of these (kcal/mol)
N#Cc1nnc(OC(F)(F)F)o1  0.0
N#Cc1nonc1OC(F)(F)F    32.5

### C9H10O2S2 (±0.6 kcal/mol)

isomer                           enthalpy above the lowest of these (kcal/mol)
CS[C@@H]1COC(=O)[C@H]1c1cccs1    0.0
C=C[C@@H](S)OC(=O)Cc1cccs1       13.2
C=C(/C=C/c1cccs1)S(C)(=O)=O      31.3
CS(=O)(=O)C1=C[C@@H](c2cccs2)C1  45.8

### C5H10BNO3 (±0.2 kcal/mol)

isomer                       enthalpy above the lowest of these (kcal/mol)
CC(=O)N[C@@H]1C[C@@H]1B(O)O  0.0
CC(=O)N[C@@H]1C[C@H]1B(O)O   0.3

### C10H16O2 (±0.2 kcal/mol)

isomer                                 enthalpy above the lowest of these (kcal/mol)
C=C[C@@H]1CC[C@@H](O)[C@H](C(C)=O)C1   0.0
C=C[C@@H]1CC[C@H](O)[C@H](C(C)=O)C1    0.2
C=C[C@@H]1CC[C@H](O)[C@@H](C(C)=O)C1   1.6
C=C[C@@H]1CC[C@@H](O)[C@@H](C(C)=O)C1  1.6